**Bond lengths and angles (computed, gas phase, atoms numbered as in the SMILES, hydrogens last)**

**NN[C@@H]1SCN[C@@H]2CCCC[C@@H]12**

bond: length (Å)
N1-N2: 1.425
N2-C3: 1.443
C3-S4: 1.842
S4-C5: 1.802
C5-N6: 1.445
N6-C7: 1.457
C7-C8: 1.522
C8-C9: 1.522
C9-C10: 1.523
C10-C11: 1.523
C11-C12: 1.532
C12-C3: 1.527
C12-C7: 1.535

angle: value (degrees)
N1-N2-C3: 115.1
N2-C3-S4: 110.0
N2-C3-C12: 111.3
S4-C3-C12: 111.2
C3-S4-C5: 96.4
S4-C5-N6: 110.3
C5-N6-C7: 113.0
N6-C7-C8: 108.7
N6-C7-C12: 111.6
C8-C7-C12: 110.8
C7-C8-C9: 112.0
C8-C9-C10: 110.3
C9-C10-C11: 111.0
C10-C11-C12: 111.9

**NN[C@@H]1SCN[C@@H]2CCCC[C@H]12**

bond: length (Å)
N1-N2: 1.426
N2-C3: 1.442
C3-S4: 1.845
S4-C5: 1.832
C5-N6: 1.436
N6-C7: 1.462
C7-C8: 1.525
C8-C9: 1.526
C9-C10: 1.524
C10-C11: 1.526
C11-C12: 1.528
C12-C3: 1.526
C12-C7: 1.543

angle: value (degrees)
N1-N2-C3: 114.8
N2-C3-S4: 111.5
N2-C3-C12: 111.6
S4-C3-C12: 111.5
C3-S4-C5: 95.4
S4-C5-N6: 114.7
C5-N6-C7: 113.5
N6-C7-C8: 109.7
N6-C7-C12: 114.9
C8-C7-C12: 110.2
C7-C8-C9: 112.2
C8-C9-C10: 110.7
C9-C10-C11: 111.3
C10-C11-C12: 111.0